Bonds broken and formed, calculated (gas phase, 298.15 K, bond dissociation enthalpies in kJ/mol, machine-learned potential, ±1.8 kJ/mol):

O=C(O)C(O)Cl + N → NC(=O)O + OCCl; broken C-C in O=C(O)C(O)Cl 360.8, N-H in N 448.6; formed C-N in NC(=O)O 435.2, C-H in OCCl 399.4; ΔH 809.4 - 834.6 = -25.2 kJ/mol